## Conformers (computed, isolated molecules, atoms numbered as in the SMILES, hydrogens last, ±0.1 kcal/mol)

### CC(=O)CO[SiH2]c1cccs1

conformer: shape | ΔE (kcal/mol)
1: C1-C2-C4-O5 -179°; C2-C4-O5-Si6 -52°; C4-O5-Si6-C7 -28°; O5-Si6-C7-C8 96° | 0.00
2: C1-C2-C4-O5 -177°; C2-C4-O5-Si6 -51°; C4-O5-Si6-C7 -29°; O5-Si6-C7-C8 100° | 0.00
3: C1-C2-C4-O5 -175°; C2-C4-O5-Si6 -45°; C4-O5-Si6-C7 -37°; O5-Si6-C7-C8 -100° | 0.18
4: C1-C2-C4-O5 6°; C2-C4-O5-Si6 -173°; C4-O5-Si6-C7 54°; O5-Si6-C7-C8 -110° | 1.21

### CC(=O)CO[SiH3]

1: C1-C2-C4-O5 175°; C2-C4-O5-Si6 36° | 0.00
2: C1-C2-C4-O5 5°; C2-C4-O5-Si6 -177° | 0.91
3: C1-C2-C4-O5 3°; C2-C4-O5-Si6 101° | 1.50
4: C1-C2-C4-O5 -180°; C2-C4-O5-Si6 -180° | 3.14

### CC(=O)C[SiH2]OCB(O)O

1: C1-C2-C4-Si5 105°; C2-C4-Si5-O6 69°; C4-Si5-O6-C7 -143°; Si5-O6-C7-B8 131°; O6-C7-B8-O9 -15°; hydrogen bond O9-H···O3 1.97 Å | 0.00
2: C1-C2-C4-Si5 87°; C2-C4-Si5-O6 46°; C4-Si5-O6-C7 56°; Si5-O6-C7-B8 173°; O6-C7-B8-O9 179°; hydrogen bond O10-H···O6 2.15 Å | 3.50
3: C1-C2-C4-Si5 -94°; C2-C4-Si5-O6 65°; C4-Si5-O6-C7 -177°; Si5-O6-C7-B8 -172°; O6-C7-B8-O9 3°; hydrogen bond O9-H···O6 2.16 Å | 4.29
4: C1-C2-C4-Si5 111°; C2-C4-Si5-O6 -31°; C4-Si5-O6-C7 157°; Si5-O6-C7-B8 -110°; O6-C7-B8-O9 -171°; hydrogen bond O10-H···O3 2.04 Å | 4.34
5: C1-C2-C4-Si5 88°; C2-C4-Si5-O6 -64°; C4-Si5-O6-C7 -68°; Si5-O6-C7-B8 -174°; O6-C7-B8-O9 -180°; hydrogen bond O10-H···O6 2.15 Å | 4.51

### CC(=O)C[SiH2]OCC(=O)O

1: C1-C2-C4-Si5 154°; C2-C4-Si5-O6 79°; C4-Si5-O6-C7 -65°; Si5-O6-C7-C8 86°; O6-C7-C8-O9 -2° | 0.00
2: C1-C2-C4-Si5 -91°; C2-C4-Si5-O6 51°; C4-Si5-O6-C7 110°; Si5-O6-C7-C8 -66°; O6-C7-C8-O9 10° | 0.68
3: C1-C2-C4-Si5 -94°; C2-C4-Si5-O6 71°; C4-Si5-O6-C7 -130°; Si5-O6-C7-C8 68°; O6-C7-C8-O9 -6° | 1.46
4: C1-C2-C4-Si5 105°; C2-C4-Si5-O6 77°; C4-Si5-O6-C7 -92°; Si5-O6-C7-C8 -74°; O6-C7-C8-O9 7° | 1.63
5: C1-C2-C4-Si5 177°; C2-C4-Si5-O6 65°; C4-Si5-O6-C7 -110°; Si5-O6-C7-C8 -69°; O6-C7-C8-O9 9° | 1.80

### CC(=O)C[SiH2]OCC(C)(C)C

1: C1-C2-C4-Si5 82°; C2-C4-Si5-O6 42°; C4-Si5-O6-C7 55°; Si5-O6-C7-C8 -169°; O6-C7-C8-C9 59° | 0.00
2: C1-C2-C4-Si5 84°; C2-C4-Si5-O6 45°; C4-Si5-O6-C7 55°; Si5-O6-C7-C8 -169°; O6-C7-C8-C9 179° | 0.01
3: C1-C2-C4-Si5 92°; C2-C4-Si5-O6 -59°; C4-Si5-O6-C7 -179°; Si5-O6-C7-C8 176°; O6-C7-C8-C9 61° | 0.35
4: C1-C2-C4-Si5 -92°; C2-C4-Si5-O6 -74°; C4-Si5-O6-C7 70°; Si5-O6-C7-C8 167°; O6-C7-C8-C9 -61° | 0.59
5: C1-C2-C4-Si5 96°; C2-C4-Si5-O6 -48°; C4-Si5-O6-C7 91°; Si5-O6-C7-C8 174°; O6-C7-C8-C9 -59° | 0.70

### CC(=O)C[SiH2]OC[C@@H]1CO1

1: C1-C2-C4-Si5 93°; C2-C4-Si5-O6 -167°; C4-Si5-O6-C7 88°; Si5-O6-C7-C8 -77°; O6-C7-C8-C9 147° | 0.00
2: C1-C2-C4-Si5 -86°; C2-C4-Si5-O6 -44°; C4-Si5-O6-C7 -57°; Si5-O6-C7-C8 161°; O6-C7-C8-C9 -99° | 0.22
3: C1-C2-C4-Si5 -108°; C2-C4-Si5-O6 53°; C4-Si5-O6-C7 -81°; Si5-O6-C7-C8 152°; O6-C7-C8-C9 19° | 0.27
4: C1-C2-C4-Si5 -87°; C2-C4-Si5-O6 73°; C4-Si5-O6-C7 -150°; Si5-O6-C7-C8 154°; O6-C7-C8-C9 21° | 0.70
5: C1-C2-C4-Si5 -166°; C2-C4-Si5-O6 172°; C4-Si5-O6-C7 89°; Si5-O6-C7-C8 -84°; O6-C7-C8-C9 146° | 1.09